Isomers, computed (gas phase, 298.15 K):

C9H16N4O2 (±0.7 kcal/mol):

isomer: ΔH relative to the lowest isomer listed (kcal/mol)
CC(=O)N[C@@H](O)Cc1nc[nH]c1N(C)C: 0.0
CC(=O)Nc1noc(NCC(C)(C)C)n1: 9.8
O=C(O)N1CC[C@@H]2[C@@H](N[C@H]3CN3)CN[C@@H]21: 21.1
COC(=O)c1c(C)nn(C(C)C)c1NN: 24.8
CN(C)CCOc1ncc(N)nc1CO: 26.8
CC(C)(C)[C@@H]1CO[C@@H](Oc2nn[nH]n2)C1: 42.9
CO[C@@H]1CC[C@H](Oc2nnc[nH]2)CNC1: 43.3
O=C(N[C@@H]1CCCN1)N(/C=N/O)C1CC1: 56.1
C[C@@H](c1nnon1)[C@H]1CNCC[C@]1(C)O: 64.0
CNCc1cc(N)cn1CCO/C=N\O: 70.3
OC[C@@H]1CCCCN1CCc1nnon1: 73.1
C=C[C@@H](OCNO)C(C)(C)c1cn[nH]n1: 82.1

C13H15ClO (±0.2 kcal/mol):

COC/C=C(\c1ccc(Cl)cc1)C1CC1: 0.0
COC/C=C(/c1ccc(Cl)cc1)C1CC1: 0.4

C12H16N2O3 (±0.3 kcal/mol):

CO[C@@H]1CN[C@@H](O)c2c(NC(C)=O)cccc21: 0.0
CO[C@@H]1CN[C@H](O)c2c(NC(C)=O)cccc21: 1.8

C11H9N5O (±0.7 kcal/mol):

NC(=O)c1cccc(/N=N/c2cccnc2)n1: 0.0
c1cnc2cc(OCc3nnc[nH]3)ccc2n1: 3.8
c1cc(OCn2ncnn2)c2ccncc2c1: 21.1
c1cnc(NCc2ccnc3nocc23)nc1: 22.6
c1cncc(NCc2cc3nnoc3cn2)c1: 31.8
CC(=O)c1ncccc1/N=C/c1ccnnn1: 42.5
O/C=C\c1cccc(/N=N/c2cnncn2)c1: 55.8
c1cc(CNc2cnoc2)c2nnncc2c1: 64.3

C7H7F3O4 (±0.2 kcal/mol):

CC(=O)O[C@@H]1COC(=O)[C@H]1C(F)(F)F: 0.0
CC(=O)O[C@@H]1COC(=O)[C@@H]1C(F)(F)F: 1.3

C11H18N4O3 (±0.3 kcal/mol):

CCO[C@@H]1OCC[C@@H](C(=O)c2nc[nH]n2)[C@@H]1NC: 0.0
CCO[C@@H]1OCC[C@@H](C(=O)c2nc[nH]n2)[C@H]1NC: 1.6
CCO[C@@H]1OCC[C@H](C(=O)c2nc[nH]n2)[C@H]1NC: 2.5
CCO[C@@H]1OCC[C@H](C(=O)c2nc[nH]n2)[C@@H]1NC: 2.7

C11H9N3 (±0.2 kcal/mol):

C(=C\c1cccnn1)/c1cccnc1: 0.0
C(=C/c1cccnn1)/c1cccnc1: 3.5

C9H11NO2 (±0.2 kcal/mol):

CO[C@@H]1N[C@H]1Oc1ccccc1: 0.0
CO[C@@H]1N[C@@H]1Oc1ccccc1: 2.8